Reaction thermochemistry (computed, isolated molecules, 298.15 K, ±2 kJ/mol):

reaction: ΔH (kJ/mol); Gibbs energy of reaction (kJ/mol)
- C=C(C)COC(C)=S + Br (hydrogen bromide) ⇌ CC(=S)OCC(C)CBr: -67; -19
- C=C(C)COC(C)=S + [H][H] (hydrogen) ⇌ CC(=S)OCC(C)C: -124; -87
- C=C(C)COC(C)=S + Cl (hydrogen chloride) ⇌ CC(=S)OCC(C)(C)Cl: -73; -25
- C=C(C)COC(C)=S + C (methane) ⇌ C=CCOC(C)=S + CC (ethane): 27; 23
- C=C(C)COC(C)=S + ClCl (chlorine) ⇌ C=C(C)C(Cl)OC(C)=S + Cl (hydrogen chloride): -123; -119
- C=C(C)COC(C)=S + O (water) ⇌ CC(=S)OCC(C)(C)O: -60; -11
- C=C(C)COC(C)=S + Cl (hydrogen chloride) ⇌ CC(=S)OCC(C)CCl: -59; -12
- C=C(C)COC(C)=S + Br (hydrogen bromide) ⇌ CC(=S)OCC(C)(C)Br: -79; -31